Tautomers, calculated (isolated molecules, 298.15 K, ±0.9 kcal/mol)

tautomer A,tautomer B,ΔH (A to B) (kcal/mol),ΔG (A to B) (kcal/mol),B at equilibrium (%)
C=C(C)C1=C(NOC(F)(F)F)C(=C(N)O)C=C(S(C)(=O)=O)N1,CC(C)c1nc(S(C)(=O)=O)cc(C(N)=O)c1NOC(F)(F)F,-39.0,-38.9,>99
CC(C)=C1NC(S(C)(=O)=O)=CC(C(N)=O)C1=NOC(F)(F)F,CC(C)c1nc(S(C)(=O)=O)cc(C(N)=O)c1NOC(F)(F)F,-16.9,-15.6,>99
CC(C)C1=NC(S(C)(=O)=O)=CC(C(N)=O)C1=NOC(F)(F)F,CC(C)c1nc(S(C)(=O)=O)cc(C(N)=O)c1NOC(F)(F)F,-16.3,-15.5,>99
CC(C)=C1NC(S(C)(=O)=O)=CC(C(=N)O)=C1NOC(F)(F)F,CC(C)c1nc(S(C)(=O)=O)cc(C(N)=O)c1NOC(F)(F)F,-35.3,-35.9,>99
CC(C)=C1NC=C(CCC(C=O)c2cccc3c2CCC3)S1,CC(C)c1ncc(CCC(C=O)c2cccc3c2CCC3)s1,-21.1,-19.8,>99
CC(C)=C1NC=C(CCC(=CO)c2cccc3c2CCC3)S1,CC(C)c1ncc(CCC(C=O)c2cccc3c2CCC3)s1,-26.1,-25.3,>99
CC(C)c1ncc(CCC(=CO)c2cccc3c2CCC3)s1,CC(C)c1ncc(CCC(C=O)c2cccc3c2CCC3)s1,-5.7,-6.1,>99